A molecule relaxed and distorted, calculated positions (Å). Atoms in the order of the SMILES, hydrogens last

CS[C@@H]1NC(=O)[C@@H]1C(C)C:

Relaxed:
C1: at (1.154, -1.960, 2.718)
S2: at (0.700, -0.447, 1.850)
C3: at (0.089, -1.210, 0.334)
N4: at (1.109, -1.730, -0.573)
C5: at (0.924, -0.762, -1.532)
O6: at (1.530, -0.492, -2.533)
C7: at (-0.312, -0.210, -0.796)
C8: at (-0.385, 1.285, -0.533)
C9: at (-0.410, 2.039, -1.858)
C10: at (-1.615, 1.623, 0.302)
H11: at (1.491, -1.669, 3.709)
H12: at (1.966, -2.478, 2.213)
H13: at (0.294, -2.620, 2.815)
H14: at (-0.665, -1.949, 0.600)
H15: at (1.921, -2.294, -0.384)
H16: at (-1.228, -0.541, -1.293)
H17: at (0.512, 1.584, 0.018)
H18: at (-1.295, 1.760, -2.434)
H19: at (-0.454, 3.113, -1.679)
H20: at (0.467, 1.817, -2.461)
H21: at (-1.625, 1.083, 1.248)
H22: at (-1.647, 2.690, 0.520)
H23: at (-2.523, 1.367, -0.250)

0.695 eV higher:
C1: at (1.163, -1.989, 2.713)
S2: at (0.720, -0.381, 1.849)
C3: at (0.046, -1.182, 0.321)
N4: at (1.095, -1.716, -0.580)
C5: at (0.898, -0.768, -1.528)
O6: at (1.563, -0.498, -2.536)
C7: at (-0.346, -0.192, -0.845)
C8: at (-0.413, 1.342, -0.559)
C9: at (-0.413, 2.027, -1.863)
C10: at (-1.638, 1.604, 0.267)
H11: at (1.503, -1.638, 3.730)
H12: at (1.908, -2.429, 2.229)
H13: at (0.323, -2.555, 2.800)
H14: at (-0.665, -1.947, 0.672)
H15: at (1.891, -2.292, -0.426)
H16: at (-1.262, -0.558, -1.340)
H17: at (0.521, 1.667, -0.005)
H18: at (-1.279, 1.778, -2.493)
H19: at (-0.474, 3.096, -1.699)
H20: at (0.481, 1.857, -2.468)
H21: at (-1.648, 1.123, 1.276)
H22: at (-1.698, 2.640, 0.527)
H23: at (-2.567, 1.318, -0.199)